Calculated reaction enthalpies from bond strengths (isolated molecules, 298.15 K, bond dissociation enthalpies in kJ/mol, ±2 kJ/mol):

NCc1cnc(Br)nc1 + C → CN + Cc1cnc(Br)nc1: ΔH 16.1 kJ/mol
  broken: N-C in NCc1cnc(Br)nc1 309.2, C-H in C 438.0
  formed: N-C in CN 352.4, C-H in Cc1cnc(Br)nc1 378.7